**Computed conformers (gas phase, atoms numbered as in the SMILES, hydrogens last, ±0.1 kcal/mol)**

CN(C)[C@H]1C[C@H](N(C)C)C(=O)O1

conformer: shape | energy above the lowest (kcal/mol)
1: C1-N2-C4-C5 177°; C5-C6-N7-C8 161° | 0.00
2: C1-N2-C4-C5 169°; C5-C6-N7-C8 -64° | 0.61
3: C1-N2-C4-C5 -62°; C5-C6-N7-C8 73° | 0.93
4: C1-N2-C4-C5 72°; C5-C6-N7-C8 162° | 1.90
5: C1-N2-C4-C5 72°; C5-C6-N7-C8 176° | 2.58

N[C@H]1C(=O)NC(=O)[C@H]1C(F)F

1: H12-N1-C2-C3 74°; C6-C8-C9-F10 58° | 0.00
2: H12-N1-C2-C3 16°; C6-C8-C9-F10 51° | 0.76
3: H12-N1-C2-C3 176°; C6-C8-C9-F10 -173° | 1.82
4: H12-N1-C2-C3 -45°; C6-C8-C9-F10 -64° | 2.90
5: H12-N1-C2-C3 -59°; C6-C8-C9-F10 -61° | 3.96

CO[C@H]1C[C@H](CO)CO1

1: C1-O2-C3-C4 180°; C4-C5-C6-O7 -180°; C5-C6-O7-H19 176° | 0.00
2: C1-O2-C3-C4 180°; C4-C5-C6-O7 -179°; C5-C6-O7-H19 -67° | 0.20
3: C1-O2-C3-C4 178°; C4-C5-C6-O7 59°; C5-C6-O7-H19 65° | 0.56
4: C1-O2-C3-C4 -179°; C4-C5-C6-O7 65°; C5-C6-O7-H19 -61° | 0.87

CO[C@H]1C[C@@H](CO)CO1

1: C1-O2-C3-C4 -176°; C4-C5-C6-O7 66°; C5-C6-O7-H19 -33°; hydrogen bond O7-H···O2 1.90 Å | 0.00
2: C1-O2-C3-C4 -178°; C4-C5-C6-O7 179°; C5-C6-O7-H19 -174° | 1.77
3: C1-O2-C3-C4 -179°; C4-C5-C6-O7 -68°; C5-C6-O7-H19 173° | 2.08
4: C1-O2-C3-C4 84°; C4-C5-C6-O7 75°; C5-C6-O7-H19 -46°; hydrogen bond O7-H···O2 1.84 Å | 3.75

O=C(O)[C@H]1CCCSC1

1: O1-C2-O3-H10 1°; O1-C2-C4-C5 -104°; C2 on C4 equatorial | 0.00
2: O1-C2-O3-H10 -2°; O1-C2-C4-C5 10°; C2 on C4 axial | 0.08
3: O1-C2-O3-H10 0°; O1-C2-C4-C5 110°; C2 on C4 equatorial | 0.84
4: O1-C2-O3-H10 0°; O1-C2-C4-C5 -163°; C2 on C4 axial | 1.08
5: O1-C2-O3-H10 -178°; O1-C2-C4-C5 -99°; C2 on C4 equatorial | 5.04

CC(=O)CCN(C)C(=O)CNC(C)=O

1: C1-C2-C4-C5 -88°; C2-C4-C5-N6 -54°; C4-C5-N6-C7 -76°; C5-N6-C8-O9 11°; N6-C8-C10-N11 68°; hydrogen bond N11-H···O3 2.19 Å | 0.00
2: C1-C2-C4-C5 -90°; C2-C4-C5-N6 -53°; C4-C5-N6-C7 -69°; C5-N6-C8-O9 9°; N6-C8-C10-N11 -178° | 0.42
3: C1-C2-C4-C5 89°; C2-C4-C5-N6 53°; C4-C5-N6-C7 68°; C5-N6-C8-O9 -9°; N6-C8-C10-N11 177° | 0.43
4: C1-C2-C4-C5 -153°; C2-C4-C5-N6 62°; C4-C5-N6-C7 -103°; C5-N6-C8-O9 9°; N6-C8-C10-N11 153° | 0.89
5: C1-C2-C4-C5 -173°; C2-C4-C5-N6 175°; C4-C5-N6-C7 88°; C5-N6-C8-O9 170°; N6-C8-C10-N11 148° | 1.78